## Calculated enthalpies of isomers of C13H22N2O2 (isolated molecules, 298.15 K, ±0.3 kcal/mol)

isomer	ΔH relative to the lowest isomer listed (kcal/mol)
C#C[C@H]1C[C@]2(O)[C@@H](CCC[C@@H]2N(C)C)[C@H]1NO	0.0
C#C[C@H]1C[C@]2(O)[C@H](N(C)C)CCC[C@@H]2[C@@H]1NO	0.8
C#C[C@H]1C[C@]2(O)[C@H](N(C)C)CCC[C@@H]2[C@H]1NO	1.2
C#C[C@H]1C[C@]2(O)[C@@H](CCC[C@H]2N(C)C)[C@H]1NO	2.4